# Reaction energies, calculated (gas phase, 298.15 K, ±2 to 4 kJ/mol)

| reaction | reaction enthalpy (kJ/mol) |
| --- | --- |
| CSc1cscc1C=O + CO ⇌ COC(O)c1cscc1SC | -47.5 |
| CSc1cscc1C=O + O ⇌ CSc1cscc1C(O)O | -26.5 |
| CSc1cscc1C=O + OO ⇌ CSc1cscc1C(=O)O + O | -363.8 |
| CSc1cscc1C=O + ClCl ⇌ CSc1c(C=O)csc1Cl + Cl | -106.0 |
| CSc1cscc1C=O + O[N+](=O)[O-] ⇌ CSc1csc([N+](=O)[O-])c1C=O + O | -90.7 |
| CSc1cscc1C=O + NO ⇌ CSc1cscc1C=NO + O | -58.1 |
| CSc1cscc1C=O + O[N+](=O)[O-] ⇌ CSc1c(C=O)csc1[N+](=O)[O-] + O | -95.8 |
| CSc1cscc1C=O + OO ⇌ CS(=O)c1cscc1C=O + O | -220.2 |
| CSCS(=O)(=O)NCC(=O)O + C ⇌ CCNS(=O)(=O)CSC + O=CO | 33.3 |
| CSCS(=O)(=O)NCC(=O)O ⇌ CNS(=O)(=O)CSC + O=C=O | -27.4 |
| CSCS(=O)(=O)NCC(=O)O + OO ⇌ CS(=O)CS(=O)(=O)NCC(=O)O + O | -217.0 |
| CSCS(=O)(=O)NCC(=O)O + ClCl ⇌ CSCS(=O)(=O)NC(Cl)C(=O)O + Cl | -94.1 |
| CSCS(=O)(=O)NCC(=O)O + ClCl ⇌ CSC(Cl)S(=O)(=O)NCC(=O)O + Cl | -97.4 |
| CSCS(=O)(=O)NCC(=O)O + CO ⇌ COC(=O)CNS(=O)(=O)CSC + O | -17.3 |
| CSCS(=O)(=O)NCC(=O)O + C ⇌ CC(=O)O + CNS(=O)(=O)CSC | 10.7 |
| CSCS(=O)(=O)NCC(=O)O + CN ⇌ CNC(=O)CNS(=O)(=O)CSC + O | -32.0 |
| N#Cc1ccc(C(O)CC=O)cc1 + NO ⇌ N#Cc1ccc(C(O)CC=NO)cc1 + O | -54.3 |
| N#Cc1ccc(C(O)CC=O)cc1 ⇌ N#Cc1ccc(C=CC=O)cc1 + O | 28.8 |
| N#Cc1ccc(C(O)CC=O)cc1 + OO ⇌ N#Cc1ccc(C(O)CC(=O)O)cc1 + O | -372.1 |
| N#Cc1ccc(C(O)CC=O)cc1 + O ⇌ NC(=O)c1ccc(C(O)CC=O)cc1 | -73.5 |
| N#Cc1ccc(C(O)CC=O)cc1 + CO ⇌ COC(O)CC(O)c1ccc(C#N)cc1 | -52.2 |
| N#Cc1ccc(C(O)CC=O)cc1 + C ⇌ CC(O)c1ccc(C#N)cc1 + CC=O | 15.1 |
| N#Cc1ccc(C(O)CC=O)cc1 + CN ⇌ CN=CCC(O)c1ccc(C#N)cc1 + O | -29.1 |
| N#Cc1ccc(C(O)CC=O)cc1 + C ⇌ CCC=O + N#Cc1ccc(CO)cc1 | 34.3 |
| CC(=O)NC1CCC(Br)C1 + ClCl ⇌ O=C(CCl)NC1CCC(Br)C1 + Cl | -112.3 |
| CC(=O)NC1CCC(Br)C1 ⇌ CC(=O)NC1C=CCC1 + Br | 70.5 |
| CC(=O)NC1CCC(Br)C1 + O ⇌ CC(=O)O + NC1CCC(Br)C1 | 26.9 |
| CC(=O)NC1CCC(Br)C1 + Cl ⇌ CC(=O)NC1CCC(Cl)C1 + Br | 8.8 |
| CC(=O)NC1CCC(Br)C1 ⇌ CC(=O)NC1CC=CC1 + Br | 70.7 |
| CC(=O)NC1CCC(Br)C1 + N ⇌ CC(=O)NC1CCC(N)C1 + Br | 14.4 |
| CC(=O)NC1CCC(Br)C1 + C ⇌ CC + O=CNC1CCC(Br)C1 | 37.7 |
| CC(=O)NC1CCC(Br)C1 + ClCl ⇌ CC(=O)NC1CC(Cl)C(Br)C1 + Cl | -125.0 |
| CC(N)S(C)(=O)=O + ClCl ⇌ CC(N)(Cl)S(C)(=O)=O + Cl | -123.3 |
| CC(N)S(C)(=O)=O + C ⇌ CC + CS(=O)(=O)CN | 27.3 |
| CC(N)S(C)(=O)=O + ClCl ⇌ CS(=O)(=O)C(N)CCl + Cl | -111.3 |
| CC(=O)Nc1cccc(C=CCC(C)C)c1 + [H][H] ⇌ CC(=O)Nc1cccc(CCCC(C)C)c1 | -105.1 |
| CC(=O)Nc1cccc(C=CCC(C)C)c1 + Cl ⇌ CC(=O)Nc1cccc(C(Cl)CCC(C)C)c1 | -47.9 |
| CC(=O)Nc1cccc(C=CCC(C)C)c1 + ClCl ⇌ CC(=O)Nc1cccc(C=CCC(C)C)c1Cl + Cl | -123.4 |
| CC(=O)Nc1cccc(C=CCC(C)C)c1 + ClCl ⇌ CC(=O)Nc1cccc(C=CCC(C)(C)Cl)c1 + Cl | -140.2 |
| CC(=O)Nc1cccc(C=CCC(C)C)c1 + C ⇌ CC + CCCC=Cc1cccc(NC(C)=O)c1 | 19.6 |
| CC(=O)Nc1cccc(C=CCC(C)C)c1 + ClCl ⇌ CC(C)CC=Cc1cccc(NC(=O)CCl)c1 + Cl | -113.5 |
| CC(=O)Nc1cccc(C=CCC(C)C)c1 + ClCl ⇌ CC(=O)Nc1cc(C=CCC(C)C)ccc1Cl + Cl | -126.5 |
| CN(C)c1cc(Cc2ccccc2)on1 + O[N+](=O)[O-] ⇌ CN(C)c1noc(Cc2ccccc2)c1[N+](=O)[O-] + O | -100.0 |
| CN(C)c1cc(Cc2ccccc2)on1 + ClCl ⇌ CN(C)c1cc(Cc2cccc(Cl)c2)on1 + Cl | -122.5 |
| CN(C)c1cc(Cc2ccccc2)on1 + ClCl ⇌ CN(CCl)c1cc(Cc2ccccc2)on1 + Cl | -136.8 |
| CN(C)c1cc(Cc2ccccc2)on1 + O[N+](=O)[O-] ⇌ CN(C)c1cc(Cc2cccc([N+](=O)[O-])c2)on1 + O | -125.6 |
| CN(C)c1cc(Cc2ccccc2)on1 + ClCl ⇌ CN(C)c1cc(C(Cl)c2ccccc2)on1 + Cl | -107.8 |
| CN(C)c1cc(Cc2ccccc2)on1 + ClCl ⇌ CN(C)c1cc(Cc2ccccc2Cl)on1 + Cl | -123.5 |
| CN(C)c1cc(Cc2ccccc2)on1 + C ⇌ Cc1cc(N(C)C)no1 + Cc1ccccc1 | 10.0 |
| CC(=O)NCC(=O)ON=CF + [H][H] ⇌ CC(=O)NCC(=O)ONCF | -90.7 |
| CC(=O)NCC(=O)ON=CF + C ⇌ CC + O=CNCC(=O)ON=CF | 37.9 |
| CC(=O)NCC(=O)ON=CF + ClCl ⇌ CC(=O)NC(Cl)C(=O)ON=CF + Cl | -112.0 |
| CC(=O)NCC(=O)ON=CF + ClCl ⇌ O=C(CCl)NCC(=O)ON=CF + Cl | -110.0 |
| CC(=O)NCC(=O)ON=CF + O ⇌ CC(=O)O + NCC(=O)ON=CF | 20.6 |
| CC(=O)NCC(=O)ON=CF + C ⇌ CCNC(C)=O + O=CON=CF | 33.4 |
| O=C(O)Cc1cc(-c2ccco2)n[nH]1 ⇌ Cc1cc(-c2ccco2)n[nH]1 + O=C=O | -29.8 |
| O=C(O)Cc1cc(-c2ccco2)n[nH]1 + O[N+](=O)[O-] ⇌ O=C(O)Cc1cc(-c2ccc([N+](=O)[O-])o2)n[nH]1 + O | -112.3 |
| O=C(O)Cc1cc(-c2ccco2)n[nH]1 + ClCl ⇌ O=C(O)C(Cl)c1cc(-c2ccco2)n[nH]1 + Cl | -98.6 |
| O=C(O)Cc1cc(-c2ccco2)n[nH]1 + CO ⇌ COC(=O)Cc1cc(-c2ccco2)n[nH]1 + O | -22.4 |
| O=C(O)Cc1cc(-c2ccco2)n[nH]1 + C ⇌ CCc1cc(-c2ccco2)n[nH]1 + O=CO | 40.9 |
| O=C(O)Cc1cc(-c2ccco2)n[nH]1 + ClCl ⇌ O=C(O)Cc1cc(-c2occc2Cl)n[nH]1 + Cl | -106.4 |
| O=C(O)Cc1cc(-c2ccco2)n[nH]1 + CN ⇌ CNC(=O)Cc1cc(-c2ccco2)n[nH]1 + O | -33.8 |
| O=C(O)Cc1cc(-c2ccco2)n[nH]1 + ClCl ⇌ O=C(O)Cc1[nH]nc(-c2ccco2)c1Cl + Cl | -107.4 |
| C=CC(Cl)SC=CCF + C=CC=C ⇌ FCC=CSC(Cl)C1CC=CCC1 | -172.7 |
| C=CC(Cl)SC=CCF + [H][H] ⇌ CCC(Cl)SC=CCF | -133.4 |
| C=CC(Cl)SC=CCF + Cl ⇌ C=CC(Cl)SC(Cl)CCF | -59.6 |
| C=CC(Cl)SC=CCF + C ⇌ C=CC + FCC=CSCCl | 17.3 |
| C=CC(Cl)SC=CCF + Br ⇌ C=CC(Cl)SC(Br)CCF | -71.3 |
| C=CC(Cl)SC=CCF + O ⇌ C=CC(Cl)SC(O)CCF | -49.9 |
| C=CC(Cl)SC=CCF + C ⇌ C=C + CC(Cl)SC=CCF | 13.3 |
| C=CC(Cl)SC=CCF + OO ⇌ C=CC(Cl)S(=O)C=CCF + O | -211.8 |
| Fc1cccc(OCCl)c1 + ClCl ⇌ Fc1cccc(OC(Cl)Cl)c1 + Cl | -106.2 |
| Fc1cccc(OCCl)c1 + ClCl ⇌ Fc1cc(OCCl)ccc1Cl + Cl | -109.3 |
| Fc1cccc(OCCl)c1 + ClCl ⇌ Fc1cc(Cl)cc(OCCl)c1 + Cl | -118.3 |
| Fc1cccc(OCCl)c1 + O[N+](=O)[O-] ⇌ O=[N+]([O-])c1ccc(OCCl)cc1F + O | -98.0 |
| Fc1cccc(OCCl)c1 + O ⇌ OCOc1cccc(F)c1 + Cl | -0.8 |
| Fc1cccc(OCCl)c1 + O[N+](=O)[O-] ⇌ O=[N+]([O-])c1cc(F)cc(OCCl)c1 + O | -119.5 |
| CC(=O)Oc1ccccc1Cc1ccccc1 + O[N+](=O)[O-] ⇌ CC(=O)Oc1ccccc1Cc1cccc([N+](=O)[O-])c1 + O | -129.3 |
| CC(=O)Oc1ccccc1Cc1ccccc1 + O ⇌ CC(=O)O + Oc1ccccc1Cc1ccccc1 | -4.3 |
| CC(=O)Oc1ccccc1Cc1ccccc1 + ClCl ⇌ CC(=O)Oc1ccccc1Cc1cccc(Cl)c1 + Cl | -124.6 |
| CC(=O)Oc1ccccc1Cc1ccccc1 + C ⇌ CC + O=COc1ccccc1Cc1ccccc1 | 46.8 |
| CC(=O)Oc1ccccc1Cc1ccccc1 + ClCl ⇌ CC(=O)Oc1ccccc1C(Cl)c1ccccc1 + Cl | -114.5 |
| CC(=O)Oc1ccccc1Cc1ccccc1 + C ⇌ CC(=O)Oc1ccccc1C + Cc1ccccc1 | 16.7 |
| CC(=O)Oc1ccccc1Cc1ccccc1 + ClCl ⇌ CC(=O)Oc1cc(Cl)ccc1Cc1ccccc1 + Cl | -121.1 |
| CC(=O)Oc1ccccc1Cc1ccccc1 + O[N+](=O)[O-] ⇌ CC(=O)Oc1ccc([N+](=O)[O-])cc1Cc1ccccc1 + O | -127.9 |